Reaction enthalpies from bond strengths (calculated, gas phase, 298.15 K, bond dissociation enthalpies in kJ/mol, ±2 kJ/mol):

CS(=O)(=O)c1ccc(CCO)cc1C#CCl + chloromethane, CCl -> methane, C + CS(=O)(=O)c1ccc(CCO)c(Cl)c1C#CCl; broken H-C in CS(=O)(=O)c1ccc(CCO)cc1C#CCl 477.4, C-Cl in chloromethane, CCl 349.7; formed H-C in methane, C 438.0, C-Cl in CS(=O)(=O)c1ccc(CCO)c(Cl)c1C#CCl 404.5; ΔH 827.1 - 842.5 = -15.4 kJ/mol

CC(=O)OCNS(=O)(=O)CCl + water, O -> CC(=O)OCNS(=O)(=O)C(O)Cl + hydrogen, [H][H]; broken C-H in CC(=O)OCNS(=O)(=O)CCl 410.8, O-H in water, O 496.4; formed C-O in CC(=O)OCNS(=O)(=O)C(O)Cl 399.7, H-H in hydrogen, [H][H] 435.4; ΔH 907.2 - 835.1 = 72.1 kJ/mol

C#Cc1cccc(C(=O)CN(C)C)c1 + chloromethane, CCl -> propyne, C#CC + CN(C)CC(=O)c1cccc(Cl)c1; broken C-C in C#Cc1cccc(C(=O)CN(C)C)c1 584.0, C-Cl in chloromethane, CCl 349.7; formed C-C in propyne, C#CC 528.0, C-Cl in CN(C)CC(=O)c1cccc(Cl)c1 404.5; ΔH 933.7 - 932.5 = 1.2 kJ/mol

CC#CCC(=O)N=CCO + ammonia, N -> CC#CCC(=O)N=CCN + water, O; broken C-O in CC#CCC(=O)N=CCO 357.5, N-H in ammonia, N 448.6; formed C-N in CC#CCC(=O)N=CCN 320.9, O-H in water, O 496.4; ΔH 806.1 - 817.3 = -11.2 kJ/mol